Isomers (computed, isolated molecules, 298.15 K, ±0.3 kcal/mol)

C15H29FN3PS:

isomer                                                  ΔH relative to the lowest isomer listed (kcal/mol)
C#CCN(CC)[C@@H]1[C@@](F)(CC)C[C@@H](S)N[C@@]1(NC)P(C)C  0.0
C#CCN(CC)[C@@H]1[C@@](F)(CC)C[C@H](S)N[C@]1(NC)P(C)C    4.4
C#CCN(CC)[C@@H]1[C@@](F)(CC)C[C@H](S)N[C@@]1(NC)P(C)C   6.6
C#CCN(CC)[C@@H]1[C@](F)(CC)C[C@@H](S)N[C@@]1(NC)P(C)C   6.7

C7H15O2P:

isomer                     ΔH relative to the lowest isomer listed (kcal/mol)
CP(C)[C@@]1(O)CCC[C@@H]1O  0.0
CP(C)[C@@]1(O)CCC[C@H]1O   0.5

C12H18BrNO2:

isomer                                  ΔH relative to the lowest isomer listed (kcal/mol)
CC(C)C#CCN(C)[C@@]1(Br)CC[C@H]1C(=O)O   0.0
CC(C)C#CCN(C)[C@@]1(Br)CC[C@@H]1C(=O)O  0.4